# Heats of reaction, computed (isolated molecules, 298.15 K, ±0.8 kcal/mol)

reaction: type; ΔH (kcal/mol); ΔG (kcal/mol)
- CC(=O)OCC#CCS(C)(=O)=O + chlorine, ClCl → CS(=O)(=O)CC#CCOC(=O)CCl + hydrogen chloride, Cl: chlorination of a saturated carbon; -21.9; -21.3